Conformers, computed (gas phase, atoms numbered as in the SMILES, hydrogens last, machine-learned potential, ±0.4 kJ/mol)

**CCO[C@]1(NO)[C@@H]2CCCS[C@@H]2N(C(=O)c2nn[nH]n2)[C@H]1N**

| conformer | shape | relative energy (kJ/mol) |
| --- | --- | --- |
| 1 | C1-C2-O3-C4 164°; C2-O3-C4-N5 -88°; O3-C4-N5-O6 66°; C4-N5-O6-H29 88°; C12-N13-C14-O15 -178°; hydrogen bond O6-H···N22 2.17 Å | 0.00 |
| 2 | C1-C2-O3-C4 173°; C2-O3-C4-N5 48°; O3-C4-N5-O6 44°; C4-N5-O6-H29 80°; C12-N13-C14-O15 -161°; hydrogen bond O6-H···N22 2.03 Å; hydrogen bond N22-H···O15 2.08 Å | 7.35 |
| 3 | C1-C2-O3-C4 171°; C2-O3-C4-N5 -61°; O3-C4-N5-O6 -69°; C4-N5-O6-H29 111°; C12-N13-C14-O15 -158°; hydrogen bond N22-H···O15 2.18 Å | 9.66 |
| 4 | C1-C2-O3-C4 -110°; C2-O3-C4-N5 56°; O3-C4-N5-O6 173°; C4-N5-O6-H29 131°; C12-N13-C14-O15 -166° | 10.90 |
| 5 | C1-C2-O3-C4 159°; C2-O3-C4-N5 -74°; O3-C4-N5-O6 -41°; C4-N5-O6-H29 36°; C12-N13-C14-O15 8°; C4 on C7 axial; N13 on C12 equatorial; hydrogen bond O6-H···O3 2.03 Å; hydrogen bond N22-H···N17 2.21 Å | 14.49 |

**CC(C)(C)CC#CC(N)=O**

| conformer | shape | relative energy (kJ/mol) |
| --- | --- | --- |
| 1 | C1-C2-C5-C6 -180°; C7-C8-N9-H22 179° | 0.00 |
| 2 | C1-C2-C5-C6 60°; C7-C8-N9-H22 -179° | 1.20 |

**CC(=O)OCSCOC(C)=O**

| conformer | shape | relative energy (kJ/mol) |
| --- | --- | --- |
| 1 | C1-C2-O4-C5 -172°; C2-O4-C5-S6 171°; O4-C5-S6-C7 -79°; C5-S6-C7-O8 81°; S6-C7-O8-C9 -98° | 0.00 |
| 2 | C1-C2-O4-C5 -175°; C2-O4-C5-S6 79°; O4-C5-S6-C7 76°; C5-S6-C7-O8 -77°; S6-C7-O8-C9 -178° | 5.64 |
| 3 | C1-C2-O4-C5 179°; C2-O4-C5-S6 -179°; O4-C5-S6-C7 68°; C5-S6-C7-O8 68°; S6-C7-O8-C9 -178° | 7.11 |
| 4 | C1-C2-O4-C5 -178°; C2-O4-C5-S6 -180°; O4-C5-S6-C7 -68°; C5-S6-C7-O8 -66°; S6-C7-O8-C9 -179° | 7.31 |

**CC(=O)Nc1ccc(-c2ccc(C)cc2)cc1**

| conformer | shape | relative energy (kJ/mol) |
| --- | --- | --- |
| 1 | C1-C2-N4-C5 177°; C2-N4-C5-C6 3°; C7-C8-C9-C10 -37° | 0.00 |
| 2 | C1-C2-N4-C5 -1°; C2-N4-C5-C6 -134°; C7-C8-C9-C10 38° | 9.99 |
| 3 | C1-C2-N4-C5 -1°; C2-N4-C5-C6 179°; C7-C8-C9-C10 -38° | 15.10 |

**CCO[C@H]1[C@@H](N)CCC[C@@]1(NC)[N+](=O)[O-]**

| conformer | shape | relative energy (kJ/mol) |
| --- | --- | --- |
| 1 | C1-C2-O3-C4 177°; C2-O3-C4-C5 112°; C4-C5-N6-H23 59°; C9-C10-N11-C12 177°; C9-C10-N13-O14 155°; O3 on C4 axial; N6 on C5 equatorial; N11 on C10 axial; N13 on C10 equatorial | 0.00 |
| 2 | C1-C2-O3-C4 -84°; C2-O3-C4-C5 125°; C4-C5-N6-H23 -176°; C9-C10-N11-C12 180°; C9-C10-N13-O14 -22°; O3 on C4 axial; N6 on C5 equatorial; N11 on C10 axial; N13 on C10 equatorial | 3.74 |
| 3 | C1-C2-O3-C4 -72°; C2-O3-C4-C5 111°; C4-C5-N6-H23 67°; C9-C10-N11-C12 56°; C9-C10-N13-O14 -155°; O3 on C4 equatorial; N6 on C5 axial; N11 on C10 equatorial; N13 on C10 axial; hydrogen bond N6-H···O15 2.21 Å | 16.66 |
| 4 | C1-C2-O3-C4 -84°; C2-O3-C4-C5 131°; C4-C5-N6-H23 -179°; C9-C10-N11-C12 41°; C9-C10-N13-O14 -180°; O3 on C4 axial; N6 on C5 equatorial; N11 on C10 axial; N13 on C10 equatorial | 20.65 |
| 5 | C1-C2-O3-C4 176°; C2-O3-C4-C5 105°; C4-C5-N6-H23 -70°; C9-C10-N11-C12 40°; C9-C10-N13-O14 -20°; O3 on C4 axial; N6 on C5 equatorial; N11 on C10 axial; N13 on C10 equatorial | 21.45 |

**C#CC1(N[C@H](c2ccsc2)C(F)(F)F)CCCCC1**

| conformer | shape | relative energy (kJ/mol) |
| --- | --- | --- |
| 1 | C2-C3-N4-C5 -56°; C3-N4-C5-C6 -93°; N4-C5-C6-C7 151°; N4-C5-C11-F12 -179°; C2 on C3 axial; N4 on C3 equatorial | 0.00 |
| 2 | C2-C3-N4-C5 50°; C3-N4-C5-C6 -115°; N4-C5-C6-C7 -57°; N4-C5-C11-F12 -59°; C2 on C3 axial; N4 on C3 equatorial | 0.55 |
| 3 | C2-C3-N4-C5 -52°; C3-N4-C5-C6 -93°; N4-C5-C6-C7 138°; N4-C5-C11-F12 -60°; C2 on C3 equatorial; N4 on C3 axial | 3.73 |
| 4 | C2-C3-N4-C5 69°; C3-N4-C5-C6 -66°; N4-C5-C6-C7 -58°; N4-C5-C11-F12 177°; C2 on C3 axial; N4 on C3 equatorial | 4.83 |
| 5 | C2-C3-N4-C5 -57°; C3-N4-C5-C6 -79°; N4-C5-C6-C7 126°; N4-C5-C11-F12 178°; C2 on C3 axial; N4 on C3 equatorial | 7.77 |